Calculated bond dissociation enthalpy by substituent (isolated molecules, 298.15 K, machine-learned potential, ±0.5 kcal/mol)

substituent: molecule, product, bond dissociation enthalpy (kcal/mol)
cyano: N#Cc1ccc(Cl)nc1, N#Cc1[c]nc(Cl)cc1 + [H], 109.7
fluoro: Fc1ccc(Cl)nc1, Fc1[c]nc(Cl)cc1 + [H], 109.3
acetamido: CC(=O)Nc1ccc(Cl)nc1, CC(=O)Nc1[c]nc(Cl)cc1 + [H], 107.0
methyl: Cc1ccc(Cl)nc1, Cc1[c]nc(Cl)cc1 + [H], 107.9
ethynyl: C#Cc1ccc(Cl)nc1, C#Cc1[c]nc(Cl)cc1 + [H], 109.3
acetyl: CC(=O)c1ccc(Cl)nc1, CC(=O)c1[c]nc(Cl)cc1 + [H], 107.3
hydroxy: Oc1ccc(Cl)nc1, Oc1[c]nc(Cl)cc1 + [H], 107.4
methylthio: CSc1ccc(Cl)nc1, CSc1[c]nc(Cl)cc1 + [H], 107.3
cyclopropyl: Clc1ccc(C2CC2)cn1, Clc1ccc(C2CC2)[c]n1 + [H], 107.3
methoxy: COc1ccc(Cl)nc1, COc1[c]nc(Cl)cc1 + [H], 106.8
trifluoromethyl: FC(F)(F)c1ccc(Cl)nc1, FC(F)(F)c1[c]nc(Cl)cc1 + [H], 109.2
bromo: Clc1ccc(Br)cn1, Clc1ccc(Br)[c]n1 + [H], 109.5

chloro: CC(C)c1cccc(S(=O)(=O)NCCl)c1, CC(C)c1[c]c(S(=O)(=O)NCCl)ccc1 + [H], 113.7
methoxy: COCNS(=O)(=O)c1cccc(C(C)C)c1, COCNS(=O)(=O)c1[c]c(C(C)C)ccc1 + [H], 113.3
cyclopropyl: CC(C)c1cccc(S(=O)(=O)NCC2CC2)c1, CC(C)c1[c]c(S(=O)(=O)NCC2CC2)ccc1 + [H], 113.4
mercapto: CC(C)c1cccc(S(=O)(=O)NCS)c1, CC(C)c1[c]c(S(=O)(=O)NCS)ccc1 + [H], 113.2
formyl: CC(C)c1cccc(S(=O)(=O)NCC=O)c1, CC(C)c1[c]c(S(=O)(=O)NCC=O)ccc1 + [H], 113.2
bromo: CC(C)c1cccc(S(=O)(=O)NCBr)c1, CC(C)c1[c]c(S(=O)(=O)NCBr)ccc1 + [H], 111.5
tert-butyl: CC(C)c1cccc(S(=O)(=O)NCC(C)(C)C)c1, CC(C)c1[c]c(S(=O)(=O)NCC(C)(C)C)ccc1 + [H], 113.3
methylthio: CSCNS(=O)(=O)c1cccc(C(C)C)c1, CSCNS(=O)(=O)c1[c]c(C(C)C)ccc1 + [H], 113.4
methylsulfonyl: CC(C)c1cccc(S(=O)(=O)NCS(C)(=O)=O)c1, CC(C)c1[c]c(S(=O)(=O)NCS(C)(=O)=O)ccc1 + [H], 114.2
acetamido: CC(=O)NCNS(=O)(=O)c1cccc(C(C)C)c1, CC(=O)NCNS(=O)(=O)c1[c]c(C(C)C)ccc1 + [H], 113.6
methyl: CCNS(=O)(=O)c1cccc(C(C)C)c1, CCNS(=O)(=O)c1[c]c(C(C)C)ccc1 + [H], 113.5
nitro: CC(C)c1cccc(S(=O)(=O)NC[N+](=O)[O-])c1, CC(C)c1[c]c(S(=O)(=O)NC[N+](=O)[O-])ccc1 + [H], 113.7

ethyl: CCCCCCCC(C)(C)C, [CH2]CCC + [CH2]CCC(C)(C)C, 88.3
formyl: CC(C)(C)CCCCCC=O, [CH2]CCC(C)(C)C + [CH2]CC=O, 89.0
nitro: CC(C)(C)CCCCC[N+](=O)[O-], [CH2]CCC(C)(C)C + [CH2]C[N+](=O)[O-], 91.1
benzyl: CC(C)(C)CCCCCCc1ccccc1, [CH2]CCC(C)(C)C + [CH2]CCc1ccccc1, 89.1
H: CCCCCC(C)(C)C, [CH2]C + [CH2]CCC(C)(C)C, 88.5
mercapto: CC(C)(C)CCCCCS, [CH2]CCC(C)(C)C + [CH2]CS, 88.3
dimethylamino: CN(C)CCCCCC(C)(C)C, [CH2]CN(C)C + [CH2]CCC(C)(C)C, 88.7
cyclopropyl: CC(C)(C)CCCCCC1CC1, [CH2]CCC(C)(C)C + [CH2]CC1CC1, 89.0
acetamido: CC(=O)NCCCCCC(C)(C)C, [CH2]CNC(C)=O + [CH2]CCC(C)(C)C, 90.4
methylsulfonyl: CC(C)(C)CCCCCS(C)(=O)=O, [CH2]CCC(C)(C)C + [CH2]CS(C)(=O)=O, 88.2
carboxy: CC(C)(C)CCCCCC(=O)O, [CH2]CCC(C)(C)C + [CH2]CC(=O)O, 89.4
chloro: CC(C)(C)CCCCCCl, [CH2]CCC(C)(C)C + [CH2]CCl, 89.1